## Computed reaction energies (isolated molecules, 298.15 K, ±0.8 kcal/mol)

reaction: heat of reaction (kcal/mol)
ClC1CCCC1Cl + ClCl ⇌ ClC1CC(Cl)C(Cl)C1 + Cl: -28.9
ClC1CCCC1Cl ⇌ ClC1C=CCC1 + Cl: 13.9
ClC1CCCC1Cl ⇌ ClC1=CCCC1 + Cl: 14.6
ClC1CCCC1Cl + ClCl ⇌ ClC1CCC(Cl)C1Cl + Cl: -27.6
ClC1CCCC1Cl + O ⇌ OC1CCCC1Cl + Cl: 4.7
CSCNS(=O)(=O)c1cccc(N)c1 + O[N+](=O)[O-] ⇌ CSCNS(=O)(=O)c1cc(N)ccc1[N+](=O)[O-] + O: -26.6
CSCNS(=O)(=O)c1cccc(N)c1 + ClCl ⇌ CSCNS(=O)(=O)c1cc(N)cc(Cl)c1 + Cl: -28.7
CSCNS(=O)(=O)c1cccc(N)c1 + ClCl ⇌ CSCNS(=O)(=O)c1cc(N)ccc1Cl + Cl: -26.5
CSCNS(=O)(=O)c1cccc(N)c1 + ClCl ⇌ CSC(Cl)NS(=O)(=O)c1cccc(N)c1 + Cl: -29.0
CSCNS(=O)(=O)c1cccc(N)c1 + OO ⇌ CS(=O)CNS(=O)(=O)c1cccc(N)c1 + O: -52.0
CSCNS(=O)(=O)c1cccc(N)c1 + ClCl ⇌ Nc1cccc(S(=O)(=O)NCSCCl)c1 + Cl: -27.0
CSCNS(=O)(=O)c1cccc(N)c1 + O[N+](=O)[O-] ⇌ CSCNS(=O)(=O)c1cc(N)cc([N+](=O)[O-])c1 + O: -28.8
CC(C)(C)CC(N)OC(F)(F)F + C ⇌ CCC(C)(C)C + NCOC(F)(F)F: 6.6
CC(C)(C)CC(N)OC(F)(F)F + ClCl ⇌ CC(C)(C)C(Cl)C(N)OC(F)(F)F + Cl: -28.8
CC(C)(C)CC(N)OC(F)(F)F + ClCl ⇌ CC(C)(CCl)CC(N)OC(F)(F)F + Cl: -30.2
CC(C)(C)CC(N)OC(F)(F)F + C ⇌ CC(C)(C)C + CC(N)OC(F)(F)F: 0.1